**Conformers (calculated, gas phase, atoms numbered as in the SMILES, hydrogens last, machine-learned potential, ±0.4 kJ/mol)**

CP(C)[C@H](C#N)CC(C)(C)C

conformer: shape, ΔE (kJ/mol)
- 1: C1-P2-C4-C5 -46°; P2-C4-C7-C8 -153°; C4-C7-C8-C9 66°, 0.00
- 2: C1-P2-C4-C5 -59°; P2-C4-C7-C8 -156°; C4-C7-C8-C9 -58°, 6.65
- 3: C1-P2-C4-C5 -178°; P2-C4-C7-C8 -153°; C4-C7-C8-C9 -56°, 12.61
- 4: C1-P2-C4-C5 -64°; P2-C4-C7-C8 63°; C4-C7-C8-C9 49°, 17.43

CN(C)c1cccc(Br)c1

- 1: C1-N2-C4-C5 18°, 0.00
- 2: C1-N2-C4-C5 177°, 1.74

CP(C)[C@H]1C(=O)NC(=O)[C@H]1c1ccccc1

- 1: C1-P2-C4-C5 164°; C8-C10-C11-C12 -143°, 0.00
- 2: C1-P2-C4-C5 61°; C8-C10-C11-C12 -162°, 1.20
- 3: C1-P2-C4-C5 176°; C8-C10-C11-C12 66°, 3.51
- 4: C1-P2-C4-C5 -39°; C8-C10-C11-C12 25°, 3.65
- 5: C1-P2-C4-C5 -172°; C8-C10-C11-C12 21°, 19.64

NC[C@@H]1CC[C@H](c2ccncc2)CC1

- 1: H15-N1-C2-C3 -161°; N1-C2-C3-C4 66°; C5-C6-C7-C8 -55°; C2 on C3 equatorial; C7 on C6 axial, 0.00
- 2: H15-N1-C2-C3 -169°; N1-C2-C3-C4 -62°; C5-C6-C7-C8 -62°; C2 on C3 equatorial; C7 on C6 axial, 1.44
- 3: H15-N1-C2-C3 60°; N1-C2-C3-C4 63°; C5-C6-C7-C8 -61°; C2 on C3 equatorial; C7 on C6 axial, 3.56
- 4: H15-N1-C2-C3 -69°; N1-C2-C3-C4 -65°; C5-C6-C7-C8 -69°, 9.99
- 5: H15-N1-C2-C3 -60°; N1-C2-C3-C4 -171°; C5-C6-C7-C8 -53°, 10.85